Electron affinities of radicals (calculated, isolated molecules, 298.15 K, from a machine-learned potential, ±2 kJ/mol)

radical	anion	electron affinity (kJ/mol)
CC(=O)CC(=O)NC[NH]	CC(=O)CC(=O)NC[NH-]	151.5
[CH2]C(=O)CC(=O)NCN	[CH2-]C(=O)CC(=O)NCN	249.8
[CH2]C(=O)CC(=O)NCCl	[CH2-]C(=O)CC(=O)NCCl	267.7
CC(=O)[CH]C(=O)NCN	CC(=O)[CH-]C(=O)NCN	278.9
CC(=O)CC(=O)[N]CN	CC(=O)CC(=O)[N-]CN	303.7
CC(=O)[CH]C(=O)NCCl	CC(=O)[CH-]C(=O)NCCl	304.4
CC(=O)CC(=O)[N]CCl	CC(=O)CC(=O)[N-]CCl	352.0